Calculated conformers (isolated molecules, atoms numbered as in the SMILES, hydrogens last, ±0.4 kJ/mol)

**C1CCS[C@@H]2O[C@@H]3OCS[C@@]32CC1**

conformer: shape, ΔE (kJ/mol)
1: differs in other angles, 0.00
2: differs in other angles, 5.40
3: differs in other angles, 8.58
4: differs in other angles, 13.50
5: differs in other angles, 14.00

**C1CCS[C@@H]2O[C@H]3OCS[C@@]32CC1**

1: differs in other angles, 0.00
2: differs in other angles, 7.38
3: differs in other angles, 11.35
4: differs in other angles, 26.96

**C1CCS[C@@H]2O[C@H]3OCS[C@]32CC1**

1: differs in other angles, 0.00
2: differs in other angles, 19.95
3: differs in other angles, 35.13

**C=COC(=O)CP(C)C**

1: C1-C2-O3-C4 177°; C2-O3-C4-O5 2°; O3-C4-C6-P7 95°; C4-C6-P7-C8 58°, 0.00
2: C1-C2-O3-C4 180°; C2-O3-C4-O5 2°; O3-C4-C6-P7 95°; C4-C6-P7-C8 177°, 5.32
3: C1-C2-O3-C4 -178°; C2-O3-C4-O5 -2°; O3-C4-C6-P7 -90°; C4-C6-P7-C8 -74°, 5.33
4: C1-C2-O3-C4 180°; C2-O3-C4-O5 1°; O3-C4-C6-P7 84°; C4-C6-P7-C8 -78°, 7.17
5: C1-C2-O3-C4 -180°; C2-O3-C4-O5 0°; O3-C4-C6-P7 179°; C4-C6-P7-C8 52°, 12.02

**OCc1ocnc1/C=N\O**

1: H11-O1-C2-C3 63°; O1-C2-C3-O4 88°; N6-C7-C8-N9 -154°; C8-N9-O10-H16 177°; hydrogen bond O1-H···O10 2.15 Å, 0.00
2: H11-O1-C2-C3 -74°; O1-C2-C3-O4 -127°; N6-C7-C8-N9 -161°; C8-N9-O10-H16 174°; hydrogen bond O1-H···O10 2.03 Å, 1.34
3: H11-O1-C2-C3 -59°; O1-C2-C3-O4 51°; N6-C7-C8-N9 149°; C8-N9-O10-H16 -175°, 9.54

16
OCc1ocnc1/C=N\O conformer 1, 0.00 kJ/mol
O -2.1816 -0.8013 -0.6912
C -0.8405 -0.9920 -1.0993
C 0.1222 -0.8113 0.0213
O 0.3919 -1.9217 0.7732
C 1.2802 -1.5091 1.6994
N 1.6088 -0.2692 1.6176
C 0.8573 0.2124 0.5415
C 1.0187 1.6197 0.2016
N 0.2214 2.4388 -0.3712
O -0.9930 1.8392 -0.7414
H -2.2408 0.1161 -0.4094
H -0.7678 -2.0179 -1.4525
H -0.5715 -0.3199 -1.9126
H 1.6283 -2.2434 2.4032
H 1.9429 2.0770 0.5282
H -1.4765 2.5827 -1.1087

16
OCc1ocnc1/C=N\O conformer 2, 1.34 kJ/mol
O -1.7884 -0.9072 1.1028
C -1.2491 0.3957 1.1105
C 0.1886 0.4278 0.7022
O 1.0350 1.0528 1.5752
C 2.2668 0.8978 1.0443
N 2.2962 0.2360 -0.0554
C 0.9552 -0.0714 -0.3111
C 0.6909 -0.8600 -1.5043
N -0.3786 -1.0311 -2.1835
O -1.4672 -0.3252 -1.6348
H -1.9047 -1.1385 0.1764
H -1.8287 1.0657 0.4743
H -1.3039 0.7610 2.1334
H 3.0881 1.3334 1.5836
H 1.5502 -1.3694 -1.9188
H -2.1501 -0.4672 -2.2949

16
OCc1ocnc1/C=N\O conformer 3, 9.54 kJ/mol
O 1.7967 -0.0585 -2.0364
C 0.7009 -0.6265 -1.3412
C 0.0294 0.3738 -0.4656
O -0.3040 1.5483 -1.0883
C -0.8162 2.3264 -0.1087
N -0.8460 1.7787 1.0516
C -0.3126 0.5007 0.8443
C -0.2119 -0.3819 1.9999
N -0.2844 -1.6568 2.0655
O -0.4583 -2.2429 0.8064
H 1.4700 0.6731 -2.5641
H -0.0288 -1.0502 -2.0368
H 1.0915 -1.4296 -0.7307
H -1.1385 3.3129 -0.3891
H -0.1165 0.1018 2.9623
H -0.5713 -3.1693 1.0307

**COP(OC)OCC1CCC1**

1: C1-O2-P3-O4 48°; O2-P3-O4-C5 -177°; O2-P3-O6-C7 -91°; P3-O6-C7-C8 -137°; O6-C7-C8-C9 -49°, 0.00
2: C1-O2-P3-O4 -174°; O2-P3-O4-C5 73°; O2-P3-O6-C7 50°; P3-O6-C7-C8 -157°; O6-C7-C8-C9 54°, 0.56
3: C1-O2-P3-O4 53°; O2-P3-O4-C5 85°; O2-P3-O6-C7 -180°; P3-O6-C7-C8 171°; O6-C7-C8-C9 -53°, 0.74
4: C1-O2-P3-O4 88°; O2-P3-O4-C5 53°; O2-P3-O6-C7 74°; P3-O6-C7-C8 149°; O6-C7-C8-C9 -71°, 2.17
5: C1-O2-P3-O4 49°; O2-P3-O4-C5 80°; O2-P3-O6-C7 -79°; P3-O6-C7-C8 -177°; O6-C7-C8-C9 -52°, 2.94